Electron affinities of radicals, computed (isolated molecules, 298.15 K, ±0.018 eV)

radical: anion; electron affinity (eV)
O=P(O)(O)C[S]: O=P(O)(O)C[S-]; 3.073
[C]#CCP(=O)(OC)OC: [C-]#CCP(=O)(OC)OC; 3.433
[O]P(=O)(O)C[SiH3]: O=P([O-])(O)C[SiH3]; 4.331
[O]P(=O)(O)CS: O=P([O-])(O)CS; 4.539
[O]P(=O)(O)CO: O=P([O-])(O)CO; 4.607
[O]P(=O)(O)C[N+](=O)[O-]: O=[N+]([O-])CP(=O)([O-])O; 4.970